# Calculated isomers of C15H11NO (gas phase, 298.15 K, ±3 kJ/mol)

isomer,enthalpy above the lowest of these (kJ/mol)
C#CC/C(=C\C=C)C(=O)c1ccc(C#N)cc1,334.6
O=C(c1cc[nH]c1)c1cccc2ccccc12,33.0
O=Cc1cccc2cc(-c3ccccc3)[nH]c12,0.0